Isomers of C13H24FNO2, calculated (isolated molecules, 298.15 K, ±1.1 kJ/mol)

| isomer | relative enthalpy (kJ/mol) |
| --- | --- |
| C=C[C@]1(NC)CCCC[C@H](CC)[C@]1(O)OCF | 0 |
| C=C[C@]1(NC)CCCC[C@H](CC)[C@@]1(O)OCF | 3 |
| C=C[C@]1(NC)CCCC[C@@H](CC)[C@@]1(O)OCF | 5 |
| C=C[C@]1(NC)CCCC[C@@H](CC)[C@]1(O)OCF | 7 |